## Tautomeric equilibria (computed, gas phase, 298.15 K, ±1.4 kJ/mol)

tautomer A: tautomer B, ΔH (A to B) (kJ/mol), ΔG (A to B) (kJ/mol)
- OC=CCC1CO1: O=CCCC1CO1, -25.3, -29.1
- OC=CC=CO: O=CCCC=O, -51.0, -54.5
- O=CCC=CO: O=CCCC=O, -32.4, -34.1
- O=C(O)CCC=CO: O=CCCCC(=O)O, -23.8, -27.1
- OC=CCC=C(O)O: O=CCCCC(=O)O, -137.6, -138.7
- O=CCCC=C(O)O: O=CCCCC(=O)O, -88.9, -92.7
- OC=CCCCO: O=CCCCCO, -19.5, -25.1